# Conformers (computed, gas phase, atoms numbered as in the SMILES, hydrogens last, ±0.4 kJ/mol)

## C=C[C@H](S/C=C/S)C(C)=O

conformer	shape	ΔE (kJ/mol)
1	C1-C2-C3-S4 -110°; C2-C3-S4-C5 -59°; C3-S4-C5-C6 124°; C5-C6-S7-H17 1°; C2-C3-C8-C9 -149°	0.0
2	C1-C2-C3-S4 -111°; C2-C3-S4-C5 -58°; C3-S4-C5-C6 136°; C5-C6-S7-H17 154°; C2-C3-C8-C9 -151°	1.5
3	C1-C2-C3-S4 -109°; C2-C3-S4-C5 -70°; C3-S4-C5-C6 -128°; C5-C6-S7-H17 -2°; C2-C3-C8-C9 -155°	4.2
4	C1-C2-C3-S4 118°; C2-C3-S4-C5 -61°; C3-S4-C5-C6 125°; C5-C6-S7-H17 0°; C2-C3-C8-C9 -142°	4.5

## COC(=O)[C@H]1CCC[C@@H]1C(=O)OC

conformer	shape	ΔE (kJ/mol)
1	C1-O2-C3-O4 0°; O2-C3-C5-C6 98°; C8-C9-C10-O11 -2°; C9-C10-O12-C13 178°	0.0
2	C1-O2-C3-O4 0°; O2-C3-C5-C6 -179°; C8-C9-C10-O11 -87°; C9-C10-O12-C13 -178°	0.1
3	C1-O2-C3-O4 -1°; O2-C3-C5-C6 62°; C8-C9-C10-O11 -103°; C9-C10-O12-C13 -178°	0.1
4	C1-O2-C3-O4 1°; O2-C3-C5-C6 89°; C8-C9-C10-O11 -1°; C9-C10-O12-C13 179°	0.2
5	C1-O2-C3-O4 1°; O2-C3-C5-C6 -72°; C8-C9-C10-O11 -6°; C9-C10-O12-C13 177°	4.0

## COC(=O)[C@@H]1CCC[C@@H]1C(=O)OC

conformer	shape	ΔE (kJ/mol)
1	C1-O2-C3-O4 6°; O2-C3-C5-C6 -163°; C8-C9-C10-O11 -24°; C9-C10-O12-C13 175°	0.0
2	C1-O2-C3-O4 -1°; O2-C3-C5-C6 -84°; C8-C9-C10-O11 23°; C9-C10-O12-C13 180°	0.3
3	C1-O2-C3-O4 1°; O2-C3-C5-C6 -92°; C8-C9-C10-O11 -148°; C9-C10-O12-C13 178°	0.8
4	C1-O2-C3-O4 2°; O2-C3-C5-C6 -99°; C8-C9-C10-O11 -141°; C9-C10-O12-C13 179°	1.0
5	C1-O2-C3-O4 -1°; O2-C3-C5-C6 -25°; C8-C9-C10-O11 -74°; C9-C10-O12-C13 -180°	2.0